**Computed conformers of CC(C)[C@@H]1O[C@@H]2[C@@H](CCC[C@@H]2N)C[C@H]1F (gas phase, atoms numbered as in the SMILES, hydrogens last, from a machine-learned potential, ±0.4 kJ/mol)**

conformer: shape, ΔE (kJ/mol)
1: C1-C2-C4-O5 177°; C10-C11-N12-H33 54°, 0.00
2: C1-C2-C4-O5 -64°; C10-C11-N12-H33 -70°, 2.18
3: C1-C2-C4-O5 63°; C10-C11-N12-H33 -72°, 7.55
4: C1-C2-C4-O5 -55°; C10-C11-N12-H33 -68°, 11.98
5: C1-C2-C4-O5 -64°; C10-C11-N12-H33 178°, 13.10